**Computed reaction enthalpies from bond strengths (gas phase, 298.15 K, bond dissociation enthalpies in kJ/mol, from a machine-learned potential, ±2 kJ/mol)**

CC(=O)NCCCBr + hydrogen fluoride (F) → CC(=O)NCCCF + hydrogen bromide (Br); broken C-Br in CC(=O)NCCCBr 303.0, F-H in hydrogen fluoride (F) 570.3; formed C-F in CC(=O)NCCCF 476.2, Br-H in hydrogen bromide (Br) 364.7; ΔH 873.3 - 840.9 = 32.4 kJ/mol

C#CCCC(S)CC=O + bromine (BrBr) → C#CCCC(S)Br + O=CCBr; broken C-C in C#CCCC(S)CC=O 320.8, Br-Br in bromine (BrBr) 192.5; formed C-Br in C#CCCC(S)Br 267.1, C-Br in O=CCBr 256.4; ΔH 513.3 - 523.5 = -10.2 kJ/mol